# Proton affinities (calculated, isolated molecules, 298.15 K, from a machine-learned potential, ±0.02 eV)

## CCC(=S)CC(=O)O

ion formed: atom; proton affinity (eV)
CCC(=[SH+])CC(=O)O: S; 8.863
CCC(=S)CC(O)=[OH+]: O; 8.795

## CC(Nc1ccncc1)C(=O)O

CC(Nc1cc[nH+]cc1)C(=O)O: N; 10.324
CC([NH2+]c1ccncc1)C(=O)O: N; 9.132
CC(Nc1ccncc1)C(O)=[OH+]: O; 8.539